# Geometry (computed, gas phase, Å, at the energy minimum)

26
C14H11Br
H -0.2773 -0.7938 -3.0603
H 0.9731 1.2062 -0.2606
C -1.9485 1.0540 -1.9625
C -1.8586 3.0381 -0.6013
H 2.9258 -2.2574 -0.2065
C 0.3151 -1.2178 2.4081
C 0.6228 -1.5045 -1.3357
C -0.0134 1.4856 -0.6034
C 1.5740 -1.6201 2.8375
H -2.4730 0.4293 -2.6740
H 3.4912 -2.3235 2.1969
C 2.5099 -1.9981 1.8819
C -2.5332 2.2313 -1.5102
Br -0.9791 -0.7163 3.6913
H -0.0570 3.2951 0.5388
C 0.9319 -1.5310 0.1043
C -0.5938 2.6644 -0.1556
H -3.5108 2.5187 -1.8701
H -1.0100 -0.8651 0.7637
C -0.6915 0.6550 -1.5012
H 1.8088 -1.6453 3.8908
C -0.1030 -0.5967 -2.0082
C 2.1907 -1.9613 0.5298
C -0.0202 -1.1745 1.0650
H 1.0347 -2.3283 -1.9078
H -2.3085 3.9559 -0.2507
SMILES: Brc1cccc(/C=C\c2ccccc2)c1